Heats of reaction, calculated (gas phase, 298.15 K, ±0.6 kcal/mol):

reaction	reaction enthalpy (kcal/mol)	Gibbs energy of reaction (kcal/mol)	log10 K
C=Cc1c[nH]c(=O)nc1N + C=CC=C (1,3-butadiene) → Nc1nc(=O)[nH]cc1C1CC=CCC1	-37.4	-22.5	16.5
C=Cc1c[nH]c(=O)nc1N + Br (hydrogen bromide) → Nc1nc(=O)[nH]cc1CCBr	-14.9	-4.3	3.1
C#CCNS(=O)(=O)CN + ClCl (chlorine) → C#CC(Cl)NS(=O)(=O)CN + Cl (hydrogen chloride)	-27.6	-27.0	19.8
C#CCNS(=O)(=O)CN + C (methane) → C#CC (propyne) + CNS(=O)(=O)CN	0.9	-0.8	0.6
CS(=O)(=O)C1CCC1 (methylsulfonylcyclobutane) + [H][H] (hydrogen) → CCCCS(C)(=O)=O	-33.3	-26.4	19.4
CS(=O)(=O)C1CCC1 (methylsulfonylcyclobutane) + [H][H] (hydrogen) → CCC(C)S(C)(=O)=O	-34.6	-27.2	20.0
C=CC(C#CC)NC=Cc1ccc([N+](=O)[O-])cc1 + Cl (hydrogen chloride) → C=CC(C#CC)NC(Cl)Cc1ccc([N+](=O)[O-])cc1	-11.8	-1.0	0.7
C=CC(C#CC)NC=Cc1ccc([N+](=O)[O-])cc1 + BrBr (bromine) → C=CC(C#CC)NC(Br)C(Br)c1ccc([N+](=O)[O-])cc1	-22.5	-10.4	7.6
C=CC=CC(=O)OC(F)(F)F + O (water) → CC(O)C=CC(=O)OC(F)(F)F	-7.6	3.6	-2.7
C=CC=CC(=O)OC(F)(F)F + C (methane) → C=CC=C (1,3-butadiene) + CC(=O)OC(F)(F)F	5.5	3.4	-2.5
CSc1cc(C(=O)O)no1 + C (methane) → CSc1cc(C)no1 + O=CO (formic acid)	3.5	1.0	-0.7
CSc1cc(C(=O)O)no1 → CSc1ccno1 + O=C=O (carbon dioxide)	-7.8	-18.6	13.7
CC(C)(C)CCCCC1CC1 + C (methane) → CC(C)(C)C (neopentane) + CCCCC1CC1	1.5	0.5	-0.4
CC(C)(C)CCCCC1CC1 + [H][H] (hydrogen) → CC(C)CCCCC(C)(C)C	-37.3	-29.3	21.5
C=CC1CCCCC1 (vinylcyclohexane) + Cl (hydrogen chloride) → ClCCC1CCCCC1	-14.9	-4.0	2.9
C=CC1CCCCC1 (vinylcyclohexane) + Br (hydrogen bromide) → BrCCC1CCCCC1	-17.1	-6.2	4.5
Cc1ccc(C(N)=O)nc1 + O (water) → Cc1ccc(C(=O)O)nc1 + N (ammonia)	3.3	3.8	-2.8
c1cc(C2CO2)ncn1 + O (water) → OCC(O)c1ccncn1	-23.6	-12.7	9.3
c1cc(C2CO2)ncn1 + ClCl (chlorine) → ClC1(c2ccncn2)CO1 + Cl (hydrogen chloride)	-27.0	-26.4	19.4
C=CC(OCC=CCC(C)=O)[Si](C)(C)C + CO (methanol) → C=CC(OCC=CCC(C)(O)OC)[Si](C)(C)C	-8.1	5.7	-4.2
C=CC(OCC=CCC(C)=O)[Si](C)(C)C + Cl (hydrogen chloride) → C=CC(OCC(Cl)CCC(C)=O)[Si](C)(C)C	-16.8	-5.6	4.1